Bond strengths, computed (gas phase, 298.15 K, ±0.02 eV)

C=CCCN=O

bond: radicals formed; bond dissociation enthalpy (eV)
- C-N: [CH2]CC=C + [N]=O; 1.745
- C-C: [CH2]C=C (allyl radical) + [CH2]N=O; 1.973
- C-H: C=CC[CH]N=O + [H] (hydrogen atom); 3.001
- C-H: C=C[CH]CN=O + [H] (hydrogen atom); 3.694
- C-C: [CH]=C (vinyl radical) + [CH2]CN=O; 4.299
- C-H: C=[C]CCN=O + [H] (hydrogen atom); 4.685
- C-H: [CH]=CCCN=O + [H] (hydrogen atom); 4.841

C=C(C)c1cnco1

- C-H: [CH2]C(=C)c1cnco1 + [H] (hydrogen atom); 3.915
- C-C: C=[C]c1cnco1 + [CH3] (methyl radical); 4.199
- C-H: [CH]=C(C)c1cnco1 + [H] (hydrogen atom); 4.914
- C-H: C=C(C)c1cn[c]o1 + [H] (hydrogen atom); 5.150
- C-H: C=C(C)c1[c]nco1 + [H] (hydrogen atom); 5.155
- C-C: C=[C]C + [c]1cnco1; 5.438

CP(C)c1cnccn1

- C-P: [CH3] (methyl radical) + C[P]c1cnccn1; 3.073
- C-P: C[P]C + [c]1cnccn1; 3.503
- C-H: [CH2]P(C)c1cnccn1 + [H] (hydrogen atom); 4.263
- C-H: CP(C)c1cnc[c]n1 + [H] (hydrogen atom); 4.634
- C-H: CP(C)c1cn[c]cn1 + [H] (hydrogen atom); 4.648
- C-H: CP(C)c1[c]nccn1 + [H] (hydrogen atom); 4.692